Calculated deprotonation enthalpies of NC(=O)c1c[nH]c(-c2ccccc2)n1 (gas phase, 298.15 K, machine-learned potential, ±0.6 kcal/mol)

ion formed	atom	deprotonation enthalpy (kcal/mol)
NC(=O)c1c[n-]c(-c2ccccc2)n1	N	331.8
[NH-]C(=O)c1c[nH]c(-c2ccccc2)n1	N	364.3